Tautomers, calculated (gas phase, 298.15 K, ±1.5 kJ/mol):

| tautomer A | tautomer B | ΔH (A to B) (kJ/mol) | ΔG (A to B) (kJ/mol) |
| --- | --- | --- | --- |
| CCCC=NC=CO | CCCC=NCC=O | 0.0 | -3.5 |